**Computed reaction thermochemistry (isolated molecules, 298.15 K, from a machine-learned potential, ±0.6 kcal/mol)**

reaction: type | reaction enthalpy (kcal/mol) | ΔG (kcal/mol)
- CC(C)(C)n1cccn1 + O[N+](=O)[O-] = CC(C)(C)n1cc([N+](=O)[O-])cn1 + O: nitration of the aromatic ring with nitric acid | -29.3 | -27.9
- CC(C)(C)n1cccn1 + ClCl = CC(C)(C)n1cc(Cl)cn1 + Cl: chlorination of the aromatic ring | -26.2 | -25.6
- COc1cnsc1NN + ClCl = COc1c(Cl)nsc1NN + Cl: chlorination of the aromatic ring | -29.8 | -29.3
- COc1cnsc1NN + O[N+](=O)[O-] = COc1c([N+](=O)[O-])nsc1NN + O: nitration of the aromatic ring with nitric acid | -25.7 | -24.2
- CC=CO[Si](C)(C)C + Cl = CCC(Cl)O[Si](C)(C)C: addition of hydrogen chloride to the C=C bond | -16.0 | -4.4
- CC=CO[Si](C)(C)C + Br = CCC(Br)O[Si](C)(C)C: addition of hydrogen bromide to the C=C bond | -17.4 | -5.7
- COC(=O)CSCCO + ClCl = O=C(CSCCO)OCCl + Cl: chlorination of a saturated carbon | -27.4 | -26.5
- COC(=O)CSCCO + O = CO + O=C(O)CSCCO: hydrolysis of the C(=O)-O bond | 5.6 | 4.2
- C=C(C)NC(N)=O + C=CC=C = CC1(NC(N)=O)CC=CCC1: Diels-Alder reaction with 1,3-butadiene | -38.9 | -23.5
- C=C(C)NC(N)=O + O = C=C(C)NC(=O)O + N: hydrolysis of the C(=O)-N bond | -1.4 | -1.5
- NCc1cc(O)[nH]n1 + ClCl = NC(Cl)c1cc(O)[nH]n1 + Cl: chlorination of a saturated carbon | -34.1 | -33.3
- NCc1cc(O)[nH]n1 + ClCl = NCc1n[nH]c(O)c1Cl + Cl: chlorination of the aromatic ring | -27.3 | -26.9
- CCc1cncc(F)c1 + ClCl = CCc1cncc(F)c1Cl + Cl: chlorination of the aromatic ring | -27.4 | -26.6
- CCc1cncc(F)c1 + O[N+](=O)[O-] = CCc1cncc(F)c1[N+](=O)[O-] + O: nitration of the aromatic ring with nitric acid | -21.6 | -20.0
- CC1CCCCCCC1 + ClCl = CC1CCCCC(Cl)CC1 + Cl: chlorination of a saturated carbon | -33.1 | -32.5
- CC1CCCCCCC1 + ClCl = CC1CCCCCCC1Cl + Cl: chlorination of a saturated carbon | -32.7 | -32.0